# Calculated enthalpies of isomers (isolated molecules, 298.15 K)

## C4H10N2O2 (±0.18 kcal/mol)

isomer,ΔH relative to the lowest isomer listed (kcal/mol)
NC/C(CCO)=N\O,0.0
NC/C(CCO)=N/O,0.0

## C13H13N (±0.6 kcal/mol)

isomer,ΔH relative to the lowest isomer listed (kcal/mol)
Cc1ccc(-c2cccc(N)c2)cc1,0.0
Cc1cccc(-c2ccc(N)cc2)c1,0.1
Cc1ccc(-c2ccc(N)cc2)cc1,0.2
NCc1cccc(-c2ccccc2)c1,7.9
C=Cc1ccc2ccc(CC)nc2c1,11.9
Cc1ccc2ccc(C3CC3)cc2n1,19.2

## C7H4F3N5O4 (±0.8 kcal/mol)

isomer,ΔH relative to the lowest isomer listed (kcal/mol)
O=C(Nc1ccno1)n1nc(O)nc1OC(F)(F)F,0.0
N#C[C@H](CO)O[C@@](C#N)(OC(F)(F)F)c1nnon1,76.2

## C6H15NSi (±0.18 kcal/mol)

isomer,ΔH relative to the lowest isomer listed (kcal/mol)
C[C@H]1C[N@@]1[Si](C)(C)C,0.0
C[C@H]1C[N@]1[Si](C)(C)C,0.0

## C10H19NO2 (±0.2 kcal/mol)

isomer,ΔH relative to the lowest isomer listed (kcal/mol)
CO/C(C[C@H]1CO1)=N/CC(C)(C)C,0.0
CO/C(C[C@H]1CO1)=N\CC(C)(C)C,3.7

## C7H9F3O (±0.2 kcal/mol)

isomer,ΔH relative to the lowest isomer listed (kcal/mol)
CC(=O)C/C=C(\C)C(F)(F)F,0.0
CC(=O)C/C=C(/C)C(F)(F)F,1.0

## C14H18O (±0.2 kcal/mol)

isomer,ΔH relative to the lowest isomer listed (kcal/mol)
CC(C)C/C=C/C(=O)Cc1ccccc1,0.0
CC(C)C/C=C\C(=O)Cc1ccccc1,2.5

## C13H12N2O2 (±0.7 kcal/mol)

isomer,ΔH relative to the lowest isomer listed (kcal/mol)
Cc1ccc(N(C(=O)O)c2ccncc2)cc1,0.0
CC(=O)c1cc(CO)nc(-c2ccccc2)n1,11.1
C=CCOc1ccnc2ccc(C(N)=O)cc12,17.5
CC(=O)Oc1ccc(Cc2ccccc2)nn1,30.1
COc1ccc(-c2nccc([C@H]3CO3)n2)cc1,49.1
N#C[C@](N)(COc1ccccc1)c1ccco1,49.4
C=Cc1cc2ccnnc2cc1OCC(C)=O,57.8
O=C(c1ccccc1)[C@H]1CCc2nonc2C1,59.1
O=[N+]([O-])CNc1cccc(-c2ccccc2)c1,71.1
NCc1ccc(-c2ccc([N+](=O)[O-])cc2)cc1,72.0
O=[N+]([O-])c1cccc(NCc2ccccc2)c1,75.9
C=CCc1ccc(-c2ccc([N+](=O)[O-])cc2)[nH]1,86.2